## Calculated conformers (gas phase, atoms numbered as in the SMILES, hydrogens last, ±0.4 kJ/mol)

### CCC(O)(O)CCCO

{"conformer": "1", "shape": "C1-C2-C3-O4 179°; C2-C3-O4-H15 177°; C2-C3-O5-H16 -56°; C2-C3-C6-C7 156°; C3-C6-C7-C8 63°; hydrogen bond O4-H···O9 2.06 Å; hydrogen bond O9-H···O5 1.91 Å", "delta_e_kj_per_mol": 0.00}
{"conformer": "2", "shape": "C1-C2-C3-O4 -63°; C2-C3-O4-H15 171°; C2-C3-O5-H16 66°; C2-C3-C6-C7 171°; C3-C6-C7-C8 83°; hydrogen bond O4-H···O9 1.79 Å", "delta_e_kj_per_mol": 7.82}
{"conformer": "3", "shape": "C1-C2-C3-O4 179°; C2-C3-O4-H15 -173°; C2-C3-O5-H16 55°; C2-C3-C6-C7 -50°; C3-C6-C7-C8 -67°; hydrogen bond O9-H···O4 1.90 Å", "delta_e_kj_per_mol": 8.07}
{"conformer": "4", "shape": "C1-C2-C3-O4 61°; C2-C3-O4-H15 -60°; C2-C3-O5-H16 -176°; C2-C3-C6-C7 -53°; C3-C6-C7-C8 -56°; hydrogen bond O9-H···O4 2.07 Å", "delta_e_kj_per_mol": 9.68}
{"conformer": "5", "shape": "C1-C2-C3-O4 65°; C2-C3-O4-H15 -149°; C2-C3-O5-H16 -61°; C2-C3-C6-C7 -159°; C3-C6-C7-C8 -50°; hydrogen bond O4-H···O9 1.89 Å", "delta_e_kj_per_mol": 9.84}

### CCC(O)(O)C[SiH3]

{"conformer": "1", "shape": "C1-C2-C3-O4 -179°; C2-C3-O4-H13 -59°; C2-C3-O5-H14 -179°; C2-C3-C6-Si7 -169°", "delta_e_kj_per_mol": 0.00}
{"conformer": "2", "shape": "C1-C2-C3-O4 60°; C2-C3-O4-H13 179°; C2-C3-O5-H14 61°; C2-C3-C6-Si7 171°", "delta_e_kj_per_mol": 0.38}
{"conformer": "3", "shape": "C1-C2-C3-O4 -176°; C2-C3-O4-H13 -56°; C2-C3-O5-H14 -179°; C2-C3-C6-Si7 -59°", "delta_e_kj_per_mol": 2.46}
{"conformer": "4", "shape": "C1-C2-C3-O4 -62°; C2-C3-O4-H13 -180°; C2-C3-O5-H14 -59°; C2-C3-C6-Si7 -76°", "delta_e_kj_per_mol": 3.05}

### CCC(O)(O)Cc1ccccc1

{"conformer": "1", "shape": "C1-C2-C3-O4 -58°; C2-C3-O4-H18 67°; C2-C3-O5-H19 172°; C2-C3-C6-C7 -171°; C3-C6-C7-C8 -82°", "delta_e_kj_per_mol": 0.00}
{"conformer": "2", "shape": "C1-C2-C3-O4 58°; C2-C3-O4-H18 -174°; C2-C3-O5-H19 -64°; C2-C3-C6-C7 173°; C3-C6-C7-C8 82°", "delta_e_kj_per_mol": 1.02}
{"conformer": "3", "shape": "C1-C2-C3-O4 179°; C2-C3-O4-H18 -53°; C2-C3-O5-H19 177°; C2-C3-C6-C7 -52°; C3-C6-C7-C8 -67°", "delta_e_kj_per_mol": 4.62}
{"conformer": "4", "shape": "C1-C2-C3-O4 -60°; C2-C3-O4-H18 -174°; C2-C3-O5-H19 173°; C2-C3-C6-C7 180°; C3-C6-C7-C8 89°", "delta_e_kj_per_mol": 5.25}
{"conformer": "5", "shape": "C1-C2-C3-O4 -60°; C2-C3-O4-H18 177°; C2-C3-O5-H19 -54°; C2-C3-C6-C7 -55°; C3-C6-C7-C8 105°", "delta_e_kj_per_mol": 5.44}

### CCC(O)(O)[N+](=O)[O-]

{"conformer": "1", "shape": "C1-C2-C3-O4 175°; C2-C3-O4-H14 -53°; C2-C3-O5-H15 157°; C2-C3-N6-O7 51°", "delta_e_kj_per_mol": 0.00}
{"conformer": "2", "shape": "C1-C2-C3-O4 -70°; C2-C3-O4-H14 154°; C2-C3-O5-H15 135°; C2-C3-N6-O7 -139°; hydrogen bond O5-H···O7 1.88 Å", "delta_e_kj_per_mol": 1.19}
{"conformer": "3", "shape": "C1-C2-C3-O4 -58°; C2-C3-O4-H14 161°; C2-C3-O5-H15 70°; C2-C3-N6-O7 36°", "delta_e_kj_per_mol": 4.98}